Calculated positions (Å), displacements from the relaxed shape (Å), forces (kcal/mol/Å, ±0.2) and work on the way back, half of force times distance (kcal/mol), a distorted molecule. Atoms in the order of the SMILES, hydrogens last

COC[C@H]1C[C@@H]1/C=C/c1cccs1

atom x y z dx dy dz Fx Fy Fz work
C1 1.616 -1.221 4.010 0.005 -0.061 -0.009 4.0 51.4 9.8 1.6
O2 1.086 -0.920 2.722 0.014 0.029 -0.013 -32.6 -32.5 7.8 0.8
C3 -0.376 -1.177 2.700 -0.052 -0.025 -0.022 52.0 36.8 27.9 2.1
C4 -0.850 -0.905 1.338 -0.011 0.016 -0.003 38.2 -32.3 -18.7 0.4
C5 -2.219 -0.558 1.158 0.055 -0.051 -0.005 -105.6 6.8 -61.4 2.9
C6 -1.222 0.477 0.870 -0.066 0.000 -0.037 54.0 28.7 89.3 3.4
C7 -0.835 0.908 -0.429 0.055 -0.035 0.042 -26.5 40.0 -60.1 2.7
C8 0.129 0.459 -1.289 0.070 0.014 -0.015 -29.2 -33.7 92.5 2.0
C9 0.321 0.876 -2.580 0.001 0.007 0.058 38.2 19.0 -121.0 3.4
C10 1.362 0.425 -3.483 0.029 -0.002 -0.031 -62.0 10.1 74.2 2.1
C11 1.250 0.999 -4.733 -0.075 -0.032 0.004 116.3 -47.6 -62.8 3.7
C12 0.307 1.878 -4.886 0.005 -0.044 -0.003 -69.0 56.8 -17.8 1.4
S13 -0.691 2.021 -3.526 -0.038 -0.010 -0.062 6.3 -13.6 40.9 1.3
H14 1.124 -0.471 4.763 -0.051 0.000 0.014 25.8 -26.5 -22.8 0.8
H15 2.724 -0.999 3.867 0.044 -0.014 -0.090 -33.0 -11.9 17.3 1.4
H16 1.401 -2.224 4.418 -0.031 -0.039 0.058 5.3 4.0 -14.4 0.6
H17 -0.766 -0.457 3.451 0.046 0.004 0.026 -7.5 -5.3 -11.9 0.3
H18 -0.587 -2.160 3.096 -0.034 0.014 0.042 0.4 -12.9 -5.4 0.2
H19 -0.418 -1.531 0.531 0.020 0.055 -0.058 -5.4 7.1 19.0 0.4
H20 -2.859 -0.871 0.252 -0.060 0.023 -0.051 31.3 1.2 33.4 1.8
H21 -2.874 -0.311 1.963 0.003 0.057 -0.087 -2.4 -5.7 17.7 0.9
H22 -1.063 1.284 1.729 -0.024 0.051 0.054 -12.6 -37.0 -44.4 2.0
H23 -1.601 1.702 -0.743 -0.079 -0.047 0.091 34.7 -17.9 -6.2 1.2
H24 0.738 -0.409 -0.916 0.026 -0.072 -0.013 -7.6 24.5 -11.3 0.9
H25 2.027 -0.312 -3.096 -0.029 -0.004 0.034 14.3 -6.7 -6.2 0.3
H26 2.030 0.822 -5.569 -0.012 0.007 -0.054 -33.1 3.6 34.6 0.7
H27 0.045 2.501 -5.732 -0.010 -0.018 0.013 5.7 -6.2 -0.1 0.0

Sum of the work: 39.4 kcal/mol. Energy above the relaxed shape: 40.1 kcal/mol